**Conformers of C[C@@H](C#N)[C@@H]1CC[C@H](NC(=O)c2csnn2)[C@@H]1B(O)O (computed, gas phase, atoms numbered as in the SMILES, hydrogens last, ±0.4 kJ/mol)**

| conformer | shape | ΔE (kJ/mol) |
| --- | --- | --- |
| 1 | C1-C2-C5-C6 40°; C7-C8-N9-C10 130°; C8-N9-C10-O11 -1°; N9-C10-C12-C13 -180°; C8-C17-B18-O19 153° | 0.00 |
| 2 | C1-C2-C5-C6 -68°; C7-C8-N9-C10 132°; C8-N9-C10-O11 -2°; N9-C10-C12-C13 179°; C8-C17-B18-O19 -28° | 5.20 |
| 3 | C1-C2-C5-C6 177°; C7-C8-N9-C10 -60°; C8-N9-C10-O11 -4°; N9-C10-C12-C13 180°; C8-C17-B18-O19 102° | 12.69 |
| 4 | C1-C2-C5-C6 178°; C7-C8-N9-C10 74°; C8-N9-C10-O11 -2°; N9-C10-C12-C13 -179°; C8-C17-B18-O19 81°; hydrogen bond N9-H···O19 2.21 Å | 13.59 |
| 5 | C1-C2-C5-C6 61°; C7-C8-N9-C10 167°; C8-N9-C10-O11 -3°; N9-C10-C12-C13 -47°; C8-C17-B18-O19 -51° | 55.19 |